Computed electron affinities of radicals (gas phase, 298.15 K, from a machine-learned potential, ±0.5 kcal/mol)

radical                       anion                          electron affinity (kcal/mol)
COCCN(C)C(=O)[CH][Si](C)(C)C  COCCN(C)C(=O)[CH-][Si](C)(C)C  47.2
CC(C)(C)CS[CH]C#N             CC(C)(C)CS[CH-]C#N             40.8
O=C(OC[S])OCC1CCC1            O=C(OC[S-])OCC1CCC1            58.1
[C]#CCC(=O)N(C)CCN            [C-]#CCC(=O)N(C)CCN            77.4
C#C[CH]C(=O)N(C)CCN           C#C[CH-]C(=O)N(C)CCN           47.1
C#CCC(=O)N(C)CC[NH]           C#CCC(=O)N(C)CC[NH-]           34.0
[CH2]C(=O)ON1CCCCC1           [CH2-]C(=O)ON1CCCCC1           40.8
[O]C(=O)CCC(CO)c1ccncc1       O=C([O-])CCC(CO)c1ccncc1       95.9
O=C(O)[CH]CC(CO)c1ccncc1      O=C(O)[CH-]CC(CO)c1ccncc1      57.8
C=CC[N]S(=O)(=O)CC(N)=O       C=CC[N-]S(=O)(=O)CC(N)=O       81.2
C=CCNS(=O)(=O)[CH]C(N)=O      C=CCNS(=O)(=O)[CH-]C(N)=O      70.7
C=CCNS(=O)(=O)CC([NH])=O      C=CCNS(=O)(=O)CC([NH-])=O      87.3